## Calculated electron affinities of radicals (gas phase, 298.15 K, ±0.6 kcal/mol)

radical: anion | electron affinity (kcal/mol)
N#Cc1ccnc(C[O])n1: N#Cc1ccnc(C[O-])n1 | 57.9
C1=Nc2c(cnnc2CCC23CCCCC2OCCC3)[N]1: c1nc2c(CCC34CCCCC3OCCC4)nncc2[n-]1 | 93.3